## Tautomers, calculated (gas phase, 298.15 K, ±0.3 to 0.8 kcal/mol)

tautomer A: tautomer B | ΔH (A to B) (kcal/mol) | ΔG (A to B) (kcal/mol)
CN(C)CC(=O)OCc1cccs1: CN(C)C=C(O)OCc1cccs1 | 21.4 | 21.4
CC(=O)NCNS(=O)(=O)c1cccc(C(C)C)c1: CC(O)=NCNS(=O)(=O)c1cccc(C(C)C)c1 | 15.3 | 15.6
CC(=O)NCNS(=O)(=O)c1cccc(C(C)C)c1: C=C(O)NCNS(=O)(=O)c1cccc(C(C)C)c1 | 26.7 | 27.0
COC(=O)C(C)F: COC(O)=C(C)F | 26.1 | 25.8
CCc1cccc(C(N)=O)c1: CCc1cccc(C(=N)O)c1 | 11.3 | 11.6
O=[N+]([O-])C1CCN(CO)C1: [O-][N+](O)=C1CCN(CO)C1 | 10.5 | 10.2
C=C(S)C1CC1: CC(S)=C1CC1 | 7.7 | 7.1
C=C(S)C1CC1: CC(=S)C1CC1 | -5.7 | -5.7
O=C(CCl)c1cccc(F)c1: OC(=CCl)c1cccc(F)c1 | 6.0 | 6.2
N#CC=CC(C=O)c1ccc(C#N)cc1: N#CC=CC(=CO)c1ccc(C#N)cc1 | -0.5 | -0.1
CSCNC(=O)c1cccc(F)c1: CSCN=C(O)c1cccc(F)c1 | 11.1 | 11.3
CCCNC(=O)NCCC: CCCN=C(O)NCCC | 17.8 | 17.4
CC(=O)NCC(O)CNC(C)=O: CC(=O)NCC(O)CN=C(C)O | 15.1 | 15.3
CC(=O)NCC(O)CNC(C)=O: C=C(O)NCC(O)CN=C(C)O | 39.4 | 41.4
CC(=O)NCC(O)CNC(C)=O: C=C(O)NCC(O)CNC(C)=O | 28.2 | 28.9
CC(=O)NCC(O)CNC(C)=O: CC(O)=NCC(O)CN=C(C)O | 26.9 | 27.9
O=C(O)CC(=O)C=CCc1ccccc1: O=C(O)C=C(O)CC=Cc1ccccc1 | -1.7 | -1.0
O=C(O)CC(=O)C=CCc1ccccc1: O=C(O)C=C(O)C=CCc1ccccc1 | -3.6 | -2.7
O=C(O)CC(=O)C=CCc1ccccc1: O=C(O)CC(O)=CC=Cc1ccccc1 | 2.7 | 3.0